Bond lengths and angles (computed, gas phase, atoms numbered as in the SMILES, hydrogens last):

**C=C(CCO)CO/C=C\C1CC1**

bond: length (Å)
C1=C2: 1.335
C2-C3: 1.505
C3-C4: 1.530
C4-O5: 1.415
C2-C6: 1.504
C6-O7: 1.436
O7-C8: 1.372
C8=C9: 1.332
C9-C10: 1.471
C10-C11: 1.509
C11-C12: 1.498
C12-C10: 1.511

angle: value (degrees)
C1-C2-C3: 121.8
C1-C2-C6: 119.3
C3-C2-C6: 118.8
C2-C3-C4: 115.9
C3-C4-O5: 113.3
C2-C6-O7: 112.3
C6-O7-C8: 113.7
O7-C8-C9: 122.5
C8-C9-C10: 126.0
C9-C10-C11: 118.9
C9-C10-C12: 118.6
C11-C10-C12: 59.5
C10-C11-C12: 60.3
C11-C12-C10: 60.2

**C=C(CCO)CO/C=C/CC**

bond: length (Å)
C1=C2: 1.334
C2-C3: 1.504
C3-C4: 1.526
C4-O5: 1.412
C2-C6: 1.499
C6-O7: 1.429
O7-C8: 1.361
C8=C9: 1.334
C9-C10: 1.499
C10-C11: 1.526

angle: value (degrees)
C1-C2-C3: 122.5
C1-C2-C6: 119.7
C3-C2-C6: 117.7
C2-C3-C4: 114.0
C3-C4-O5: 112.7
C2-C6-O7: 107.9
C6-O7-C8: 116.0
O7-C8-C9: 127.9
C8-C9-C10: 121.8
C9-C10-C11: 112.3

**C=C(CCO)CO/C=C\CC**

bond: length (Å)
C1=C2: 1.335
C2-C3: 1.507
C3-C4: 1.517
C4-O5: 1.417
C2-C6: 1.504
C6-O7: 1.424
O7-C8: 1.369
C8=C9: 1.332
C9-C10: 1.496
C10-C11: 1.527

angle: value (degrees)
C1-C2-C3: 124.5
C1-C2-C6: 120.3
C3-C2-C6: 115.2
C2-C3-C4: 114.5
C3-C4-O5: 112.2
C2-C6-O7: 111.5
C6-O7-C8: 113.1
O7-C8-C9: 122.4
C8-C9-C10: 125.5
C9-C10-C11: 111.7